# Deprotonation enthalpies (calculated, gas phase, 298.15 K, ±0.5 kcal/mol)

## NC1CSCC1CCO

ion formed	atom	deprotonation enthalpy (kcal/mol)
NC1CSCC1CC[O-]	O	363.5

## NC1CSc2c[nH]cc21

ion formed	atom	deprotonation enthalpy (kcal/mol)
NC1CSc2c[n-]cc21	N	350.4
[NH-]C1CSc2c[nH]cc21	N	386.7

## NC1NCCC1(Cl)CO

ion formed	atom	deprotonation enthalpy (kcal/mol)
NC1NCCC1(Cl)C[O-]	O	363.8
NC1[N-]CCC1(Cl)CO	N	367.1
[NH-]C1NCCC1(Cl)CO	N	367.1

## NC1NCCCC1Cl

ion formed	atom	deprotonation enthalpy (kcal/mol)
NC1[N-]CCCC1Cl	N	378.0
[NH-]C1NCCCC1Cl	N	384.1

## NC1OC(C=NO)CS1

ion formed	atom	deprotonation enthalpy (kcal/mol)
NC1OC(C=N[O-])CS1	O	352.8

## NC1ONCC1S

ion formed	atom	deprotonation enthalpy (kcal/mol)
NC1ONCC1[S-]	S	339.0
NC1O[N-]CC1S	N	372.6
[NH-]C1ONCC1S	N	373.4

## NC1SC1(NC(=O)c1cnno1)C(F)F

ion formed	atom	deprotonation enthalpy (kcal/mol)
NC1SC1([N-]C(=O)c1cnno1)C(F)F	N	324.9

## NCC#Cc1cccc(O)n1

ion formed	atom	deprotonation enthalpy (kcal/mol)
NCC#Cc1cccc([O-])n1	O	343.9
[NH-]CC#Cc1cccc(O)n1	N	386.5

## NCC(=O)C(=NO)c1c(F)nc(Br)c2nc(S)n(B(O)O)c12

ion formed	atom	deprotonation enthalpy (kcal/mol)
NCC(=O)C(=NO)c1c(F)nc(Br)c2nc([S-])n(B(O)O)c12	S	306.0